# Computed tautomers (isolated molecules, 298.15 K, ±1.4 kJ/mol)

tautomer A	tautomer B	ΔH (A to B) (kJ/mol)	ΔG (A to B) (kJ/mol)	B at equilibrium (%)
NCC=C(O)CS	NCCC(=O)CS	-44.1	-44.3	>99
NCCC(O)=CS	NCCC(=O)CS	-23.6	-27.1	>99
NCCC(O)C=S	NCCC(=O)CS	-57.0	-58.7	>99
CC#CCC(C)=O	CC#CC=C(C)O	11.4	14.2	<1
C=C(O)CC#CC	CC#CC=C(C)O	-35.8	-35.7	>99
N#CC=C(O)C(=O)C#N	N#CCC(=O)C(=O)C#N	13.3	9.4	2
S=CCCCl	SC=CCCl	-5.4	-6.3	93
CC=C(O)C(=O)CBr	CCC(=O)C(=O)CBr	-8.1	-10.2	98
CC=C(O)C(O)=CBr	CCC(=O)C(=O)CBr	-55.0	-55.7	>99
C=CC(O)=C(O)CBr	CCC(=O)C(=O)CBr	-56.3	-60.5	>99
C=CC(O)C(O)=CBr	CCC(=O)C(=O)CBr	-91.4	-94.4	>99
C=C(O)NC1CS1	CC(=O)NC1CS1	-90.0	-95.4	>99
CC(O)=NC1CS1	CC(=O)NC1CS1	-40.7	-44.9	>99
CCN=C(O)CCN	CCNC(=O)CCN	-52.1	-54.0	>99
CCNC(O)=CCN	CCNC(=O)CCN	-87.9	-89.1	>99
CN=C(O)OCO	CNC(=O)OCO	-76.8	-78.6	>99